## Deprotonation enthalpies (computed, isolated molecules, 298.15 K, ±2 kJ/mol)

### CSc1ccnc(CN)c1

{"ion_formed": "CSc1ccnc(C[NH-])c1", "atom": "N", "deprotonation_enthalpy_kj_per_mol": 1623.6}

### CSc1ccnc(NC(C)=O)c1

{"ion_formed": "CSc1ccnc([N-]C(C)=O)c1", "atom": "N", "deprotonation_enthalpy_kj_per_mol": 1459.2}
{"ion_formed": "[CH2-]C(=O)Nc1cc(SC)ccn1", "atom": "C", "deprotonation_enthalpy_kj_per_mol": 1517.1}

### CSc1ccnc(S(C)(=O)=O)c1

{"ion_formed": "[CH2-]S(=O)(=O)c1cc(SC)ccn1", "atom": "C", "deprotonation_enthalpy_kj_per_mol": 1516.2}